Bond lengths and angles, computed (isolated molecules, atoms numbered as in the SMILES, hydrogens last)

CC[C@H]1[C@H](NN)[C@@H](C)[C@H](C(F)(F)CN)[C@@H]1B(O)O

{"bond": "C1-C2", "length_angstrom": 1.522}
{"bond": "C2-C3", "length_angstrom": 1.527}
{"bond": "C3-C4", "length_angstrom": 1.545}
{"bond": "C4-N5", "length_angstrom": 1.461}
{"bond": "N5-N6", "length_angstrom": 1.433}
{"bond": "C4-C7", "length_angstrom": 1.539}
{"bond": "C7-C8", "length_angstrom": 1.520}
{"bond": "C7-C9", "length_angstrom": 1.530}
{"bond": "C9-C10", "length_angstrom": 1.511}
{"bond": "C10-F11", "length_angstrom": 1.378}
{"bond": "C10-F12", "length_angstrom": 1.365}
{"bond": "C10-C13", "length_angstrom": 1.514}
{"bond": "C13-N14", "length_angstrom": 1.455}
{"bond": "C9-C15", "length_angstrom": 1.550}
{"bond": "C15-B16", "length_angstrom": 1.602}
{"bond": "B16-O17", "length_angstrom": 1.351}
{"bond": "B16-O18", "length_angstrom": 1.373}
{"bond": "C15-C3", "length_angstrom": 1.552}

{"angle": "C1-C2-C3", "value_degrees": 113.3}
{"angle": "C2-C3-C4", "value_degrees": 112.1}
{"angle": "C2-C3-C15", "value_degrees": 112.1}
{"angle": "C4-C3-C15", "value_degrees": 105.7}
{"angle": "C3-C4-N5", "value_degrees": 112.3}
{"angle": "C3-C4-C7", "value_degrees": 107.2}
{"angle": "N5-C4-C7", "value_degrees": 116.1}
{"angle": "C4-N5-N6", "value_degrees": 111.0}
{"angle": "C4-C7-C8", "value_degrees": 111.9}
{"angle": "C4-C7-C9", "value_degrees": 101.9}
{"angle": "C8-C7-C9", "value_degrees": 116.7}
{"angle": "C7-C9-C10", "value_degrees": 115.1}
{"angle": "C7-C9-C15", "value_degrees": 103.6}
{"angle": "C10-C9-C15", "value_degrees": 115.0}

O=C(CS)OCB(O)O

{"bond": "O1=C2", "length_angstrom": 1.205}
{"bond": "C2-C3", "length_angstrom": 1.503}
{"bond": "C3-S4", "length_angstrom": 1.818}
{"bond": "C2-O5", "length_angstrom": 1.337}
{"bond": "O5-C6", "length_angstrom": 1.448}
{"bond": "C6-B7", "length_angstrom": 1.585}
{"bond": "B7-O8", "length_angstrom": 1.358}
{"bond": "B7-O9", "length_angstrom": 1.356}

{"angle": "O1-C2-C3", "value_degrees": 124.2}
{"angle": "O1-C2-O5", "value_degrees": 124.7}
{"angle": "C3-C2-O5", "value_degrees": 110.9}
{"angle": "C2-C3-S4", "value_degrees": 108.2}
{"angle": "C2-O5-C6", "value_degrees": 114.9}
{"angle": "O5-C6-B7", "value_degrees": 111.5}
{"angle": "C6-B7-O8", "value_degrees": 116.7}
{"angle": "C6-B7-O9", "value_degrees": 123.5}
{"angle": "O8-B7-O9", "value_degrees": 119.8}

C#C[C@H]1CCC[C@@H](OC(F)(F)F)[C@@H]1SC

{"bond": "C1#C2", "length_angstrom": 1.205}
{"bond": "C2-C3", "length_angstrom": 1.466}
{"bond": "C3-C4", "length_angstrom": 1.535}
{"bond": "C4-C5", "length_angstrom": 1.523}
{"bond": "C5-C6", "length_angstrom": 1.524}
{"bond": "C6-C7", "length_angstrom": 1.517}
{"bond": "C7-O8", "length_angstrom": 1.454}
{"bond": "O8-C9", "length_angstrom": 1.330}
{"bond": "C9-F10", "length_angstrom": 1.344}
{"bond": "C9-F11", "length_angstrom": 1.320}
{"bond": "C9-F12", "length_angstrom": 1.342}
{"bond": "C7-C13", "length_angstrom": 1.531}
{"bond": "C13-S14", "length_angstrom": 1.820}
{"bond": "S14-C15", "length_angstrom": 1.802}
{"bond": "C13-C3", "length_angstrom": 1.543}

{"angle": "C1-C2-C3", "value_degrees": 178.5}
{"angle": "C2-C3-C4", "value_degrees": 111.1}
{"angle": "C2-C3-C13", "value_degrees": 111.3}
{"angle": "C4-C3-C13", "value_degrees": 111.3}
{"angle": "C3-C4-C5", "value_degrees": 111.1}
{"angle": "C4-C5-C6", "value_degrees": 110.2}
{"angle": "C5-C6-C7", "value_degrees": 111.9}
{"angle": "C6-C7-O8", "value_degrees": 106.8}
{"angle": "C6-C7-C13", "value_degrees": 113.3}
{"angle": "O8-C7-C13", "value_degrees": 109.2}
{"angle": "C7-O8-C9", "value_degrees": 115.5}
{"angle": "O8-C9-F10", "value_degrees": 113.0}
{"angle": "O8-C9-F11", "value_degrees": 108.8}
{"angle": "O8-C9-F12", "value_degrees": 112.7}

Cc1ccc(NC(=O)NS(C)(=O)=O)cc1

{"bond": "C1-C2", "length_angstrom": 1.502}
{"bond": "C2:C3", "length_angstrom": 1.392}
{"bond": "C3:C4", "length_angstrom": 1.391}
{"bond": "C4:C5", "length_angstrom": 1.393}
{"bond": "C5-N6", "length_angstrom": 1.410}
{"bond": "N6-C7", "length_angstrom": 1.352}
{"bond": "C7=O8", "length_angstrom": 1.210}
{"bond": "C7-N9", "length_angstrom": 1.422}
{"bond": "N9-S10", "length_angstrom": 1.642}
{"bond": "S10-C11", "length_angstrom": 1.762}
{"bond": "S10=O12", "length_angstrom": 1.421}
{"bond": "S10=O13", "length_angstrom": 1.430}
{"bond": "C5:C14", "length_angstrom": 1.395}
{"bond": "C14:C15", "length_angstrom": 1.386}
{"bond": "C15:C2", "length_angstrom": 1.395}

{"angle": "C1-C2-C3", "value_degrees": 121.2}
{"angle": "C1-C2-C15", "value_degrees": 121.1}
{"angle": "C3-C2-C15", "value_degrees": 117.7}
{"angle": "C2-C3-C4", "value_degrees": 122.2}
{"angle": "C3-C4-C5", "value_degrees": 119.1}
{"angle": "C4-C5-N6", "value_degrees": 124.0}
{"angle": "C4-C5-C14", "value_degrees": 119.5}
{"angle": "N6-C5-C14", "value_degrees": 116.5}
{"angle": "C5-N6-C7", "value_degrees": 127.1}
{"angle": "N6-C7-O8", "value_degrees": 127.4}
{"angle": "N6-C7-N9", "value_degrees": 113.9}
{"angle": "O8-C7-N9", "value_degrees": 118.7}
{"angle": "C7-N9-S10", "value_degrees": 128.3}
{"angle": "N9-S10-C11", "value_degrees": 105.1}